# Bond dissociation enthalpies, calculated (gas phase, 298.15 K, from a machine-learned potential, ±3 kJ/mol)

## O=C(Nc1cocn1)NC1CCCC2SCSC12

bond,radicals formed,bond dissociation enthalpy (kJ/mol)
C-N,O=[C]NC1CCCC2SCSC12 + [NH]c1cocn1,342.2
C-H,O=C(Nc1cocn1)NC1CCCC2S[CH]SC12 + [H],362.6
C-N,[NH]C(=O)Nc1cocn1 + [CH]1CCCC2SCSC12,376.1
N-H,O=C([N]c1cocn1)NC1CCCC2SCSC12 + [H],380.9
C-H,O=C(Nc1cocn1)NC1CCCC2SCS[C]12 + [H],381.3
C-H,O=C(Nc1cocn1)NC1CCC[C]2SCSC21 + [H],382.2
C-H,O=C(N[C]1CCCC2SCSC12)Nc1cocn1 + [H],391.9
C-N,O=[C]Nc1cocn1 + [NH]C1CCCC2SCSC12,402.0
C-H,O=C(Nc1cocn1)NC1CC[CH]C2SCSC12 + [H],414.5
C-H,O=C(Nc1cocn1)NC1C[CH]CC2SCSC12 + [H],415.0
C-H,O=C(Nc1cocn1)NC1[CH]CCC2SCSC12 + [H],418.8
N-H,O=C([N]C1CCCC2SCSC12)Nc1cocn1 + [H],425.2
C-N,[NH]C(=O)NC1CCCC2SCSC12 + [c]1cocn1,479.4
C-H,O=C(Nc1co[c]n1)NC1CCCC2SCSC12 + [H],498.9
C-H,O=C(Nc1[c]ocn1)NC1CCCC2SCSC12 + [H],518.5

## O=C(Nc1cocn1)c1ccncc1

bond,radicals formed,bond dissociation enthalpy (kJ/mol)
C-N,O=[C]c1ccncc1 + [NH]c1cocn1,352.5
N-H,O=C([N]c1cocn1)c1ccncc1 + [H],402.3
C-C,O=[C]Nc1cocn1 + [c]1ccncc1,422.4
C-H,O=C(Nc1cocn1)c1c[c]ncc1 + [H],449.8
C-H,O=C(Nc1cocn1)c1[c]cncc1 + [H],465.6
C-N,[NH]C(=O)c1ccncc1 + [c]1cocn1,495.2
C-H,O=C(Nc1co[c]n1)c1ccncc1 + [H],499.7
C-H,O=C(Nc1[c]ocn1)c1ccncc1 + [H],517.9

## O=C(Nc1csc(COC2CCCC2)c1)Nc1nccs1

bond,radicals formed,bond dissociation enthalpy (kJ/mol)
C-O,[CH2]c1cc(NC(=O)Nc2nccs2)cs1 + [O]C1CCCC1,288.4
C-N,O=[C]Nc1csc(COC2CCCC2)c1 + [NH]c1nccs1,343.4
C-N,O=[C]Nc1nccs1 + [NH]c1csc(COC2CCCC2)c1,350.8
C-O,[O]Cc1cc(NC(=O)Nc2nccs2)cs1 + [CH]1CCCC1,354.4
C-H,O=C(Nc1csc([CH]OC2CCCC2)c1)Nc1nccs1 + [H],354.5
N-H,O=C([N]c1csc(COC2CCCC2)c1)Nc1nccs1 + [H],372.8
N-H,O=C([N]c1nccs1)Nc1csc(COC2CCCC2)c1 + [H],376.1
C-H,O=C(Nc1csc(CO[C]2CCCC2)c1)Nc1nccs1 + [H],392.5
C-H,O=C(Nc1csc(COC2C[CH]CC2)c1)Nc1nccs1 + [H],405.2
C-H,O=C(Nc1csc(COC2[CH]CCC2)c1)Nc1nccs1 + [H],405.9
C-C,O=C(Nc1c[c]sc1)Nc1nccs1 + [CH2]OC1CCCC1,436.5
C-N,[NH]C(=O)Nc1csc(COC2CCCC2)c1 + [c]1nccs1,455.1
C-N,[NH]C(=O)Nc1nccs1 + [c]1csc(COC2CCCC2)c1,459.2
C-H,O=C(Nc1csc(COC2CCCC2)c1)Nc1n[c]cs1 + [H],481.8
C-H,O=C(Nc1[c]c(COC2CCCC2)sc1)Nc1nccs1 + [H],483.8
C-H,O=C(Nc1[c]sc(COC2CCCC2)c1)Nc1nccs1 + [H],496.9
C-H,O=C(Nc1csc(COC2CCCC2)c1)Nc1nc[c]s1 + [H],500.4

## O=C(Nc1n[nH]c(CS)n1)c1ncccc1B(O)O

bond,radicals formed,bond dissociation enthalpy (kJ/mol)
C-S,[CH2]c1nc(NC(=O)c2ncccc2B(O)O)n[nH]1 + [SH],262.4
C-H,O=C(Nc1n[nH]c([CH]S)n1)c1ncccc1B(O)O + [H],355.6
S-H,O=C(Nc1n[nH]c(C[S])n1)c1ncccc1B(O)O + [H],359.7
C-N,O=[C]c1ncccc1B(O)O + [NH]c1n[nH]c(CS)n1,384.1
C-C,O=[C]Nc1n[nH]c(CS)n1 + OB(O)c1[c]nccc1,415.2
N-H,O=C(NC1=N[N]C(CS)=N1)c1ncccc1B(O)O + [H],418.5
C-C,O=C(Nc1n[c][nH]n1)c1ncccc1B(O)O + [CH2]S,434.4
N-H,O=C([N]c1n[nH]c(CS)n1)c1ncccc1B(O)O + [H],442.3
C-H,O=C(Nc1n[nH]c(CS)n1)c1n[c]ccc1B(O)O + [H],451.4
C-H,O=C(Nc1n[nH]c(CS)n1)c1ncc[c]c1B(O)O + [H],471.5
C-H,O=C(Nc1n[nH]c(CS)n1)c1nc[c]cc1B(O)O + [H],475.4
O-H,[O]B(O)c1cccnc1C(=O)Nc1n[nH]c(CS)n1 + [H],493.0
C-N,[NH]C(=O)c1ncccc1B(O)O + SCc1n[c]n[nH]1,500.8
C-B,O=C(Nc1n[nH]c(CS)n1)c1[c]cccn1 + O[B]O,514.3
B-O,O=C(Nc1n[nH]c(CS)n1)c1ncccc1[B]O + [OH],627.5